# Conformers (computed, isolated molecules, atoms numbered as in the SMILES, hydrogens last, from a machine-learned potential, ±0.004 eV)

## CC(=O)OC(=O)/C=C\[C@H](O)c1ccc(Cl)cc1

conformer: shape | relative energy (eV)
1: C1-C2-O4-C5 154°; C2-O4-C5-O6 -29°; O4-C5-C7-C8 175°; C7-C8-C9-O10 -147°; C8-C9-O10-H24 -178° | 0.000
2: C1-C2-O4-C5 -44°; C2-O4-C5-O6 -10°; O4-C5-C7-C8 173°; C7-C8-C9-O10 -146°; C8-C9-O10-H24 -179° | 0.010
3: C1-C2-O4-C5 -43°; C2-O4-C5-O6 -11°; O4-C5-C7-C8 177°; C7-C8-C9-O10 -150°; C8-C9-O10-H24 -178° | 0.011
4: C1-C2-O4-C5 44°; C2-O4-C5-O6 11°; O4-C5-C7-C8 173°; C7-C8-C9-O10 -144°; C8-C9-O10-H24 -178° | 0.012
5: C1-C2-O4-C5 -175°; C2-O4-C5-O6 -126°; O4-C5-C7-C8 168°; C7-C8-C9-O10 -149°; C8-C9-O10-H24 -175° | 0.033

## O=C(O)[SiH2]Cc1ccc(C(F)(F)F)cc1

1: O1-C2-O3-H16 0°; O1-C2-Si4-C5 -31°; C2-Si4-C5-C6 -66°; Si4-C5-C6-C7 -87°; C8-C9-C10-F11 -150° | 0.000
2: O1-C2-O3-H16 0°; O1-C2-Si4-C5 24°; C2-Si4-C5-C6 70°; Si4-C5-C6-C7 87°; C8-C9-C10-F11 -46° | 0.000
3: O1-C2-O3-H16 0°; O1-C2-Si4-C5 6°; C2-Si4-C5-C6 -179°; Si4-C5-C6-C7 -89°; C8-C9-C10-F11 -153° | 0.039
4: O1-C2-O3-H16 0°; O1-C2-Si4-C5 -146°; C2-Si4-C5-C6 62°; Si4-C5-C6-C7 -95°; C8-C9-C10-F11 -89° | 0.042
5: O1-C2-O3-H16 0°; O1-C2-Si4-C5 112°; C2-Si4-C5-C6 -179°; Si4-C5-C6-C7 -90°; C8-C9-C10-F11 -87° | 0.067

## C#CCC(=N)c1ccc(C#N)cc1

1: C2-C3-C4-N5 1°; C3-C4-C6-C7 0° | 0.000
2: C2-C3-C4-N5 -111°; C3-C4-C6-C7 179° | 0.079
3: C2-C3-C4-N5 130°; C3-C4-C6-C7 -30° | 0.114
4: C2-C3-C4-N5 -101°; C3-C4-C6-C7 150° | 0.134

## C[C@H](/C(=N/O)c1ccccc1)[C@@H]1CC[C@H]2[C@H](CC[C@H]3CCC[C@H]32)C1

1: C1-C2-C3-N4 -11°; C3-N4-O5-H29 -177°; C2-C3-C6-C7 119°; C1-C2-C12-C13 56° | 0.000
2: C1-C2-C3-N4 120°; C3-N4-O5-H29 -179°; C2-C3-C6-C7 -81°; C1-C2-C12-C13 -57° | 0.068
3: C1-C2-C3-N4 -95°; C3-N4-O5-H29 176°; C2-C3-C6-C7 -120°; C1-C2-C12-C13 -53° | 0.095
4: C1-C2-C3-N4 103°; C3-N4-O5-H29 178°; C2-C3-C6-C7 -119°; C1-C2-C12-C13 -54° | 0.101
5: C1-C2-C3-N4 -109°; C3-N4-O5-H29 178°; C2-C3-C6-C7 -119°; C1-C2-C12-C13 -175° | 0.108